Conformers of c1nc(CC[C@H]2CCC[C@@H]3CCNC[C@@H]3C2)ns1, calculated (isolated molecules, atoms numbered as in the SMILES, hydrogens last, ±0.1 kcal/mol)

{"conformer": "1", "shape": "N2-C3-C4-C5 -64°; C3-C4-C5-C6 -56°; C4-C5-C6-C7 177°; C9 on C10 axial; C16 on C15 equatorial", "relative_energy_kcal_per_mol": 0.00}
{"conformer": "2", "shape": "N2-C3-C4-C5 -99°; C3-C4-C5-C6 61°; C4-C5-C6-C7 57°; C9 on C10 axial; C16 on C15 equatorial", "relative_energy_kcal_per_mol": 0.44}
{"conformer": "3", "shape": "N2-C3-C4-C5 -64°; C3-C4-C5-C6 180°; C4-C5-C6-C7 73°; C9 on C10 axial; C16 on C15 equatorial", "relative_energy_kcal_per_mol": 0.92}
{"conformer": "4", "shape": "N2-C3-C4-C5 72°; C3-C4-C5-C6 178°; C4-C5-C6-C7 58°; C9 on C10 axial; C16 on C15 equatorial", "relative_energy_kcal_per_mol": 1.11}
{"conformer": "5", "shape": "N2-C3-C4-C5 -74°; C3-C4-C5-C6 174°; C4-C5-C6-C7 -63°; C9 on C10 axial; C16 on C15 equatorial", "relative_energy_kcal_per_mol": 1.30}